Calculated positions (bohr) and forces (hartree/bohr, ±0.00018), distorted molecules. Atoms in the order of the SMILES, hydrogens last

C=C[C@@H](O/C=C\c1ccc(F)cc1)C(=C)C

Energy above the relaxed shape: 0.0911 hartree

31
positions, forces
C -5.223 0.435 -3.152 -0.0517 -0.0091 -0.0418
C -3.756 -0.916 -4.665 0.0389 0.0222 0.0557
C -0.972 -0.943 -4.073 0.0431 -0.0280 -0.0843
O -0.237 0.646 -2.189 -0.0369 0.0282 0.0519
C 2.169 1.126 -1.747 0.0710 -0.0442 -0.1193
C 3.419 1.926 0.227 -0.0383 -0.0005 0.0399
C 2.132 2.343 2.598 0.0006 0.0337 0.0429
C -0.522 2.281 3.134 0.0502 -0.0216 -0.0935
C -1.436 2.798 5.337 -0.0464 0.0309 0.1534
C 0.190 3.488 7.523 0.0265 -0.0127 -0.0916
F -0.787 3.963 9.738 -0.0073 0.0022 0.0161
C 2.849 3.748 6.995 -0.0841 -0.0017 0.0395
C 3.643 3.265 4.597 0.0142 -0.0202 -0.0173
C 0.067 -3.648 -3.712 -0.0668 0.0474 0.0880
C 1.300 -4.847 -5.366 0.0234 0.0481 -0.1025
C -0.680 -4.795 -1.125 -0.0140 0.0674 -0.0245
H -4.718 1.728 -1.762 0.0196 0.0123 0.0226
H -7.227 0.541 -3.659 0.0042 -0.0032 0.0053
H -4.292 -2.117 -6.137 -0.0129 -0.0132 -0.0193
H 0.018 -0.256 -5.921 -0.0129 -0.0086 0.0236
H 3.469 0.537 -3.607 -0.0327 0.0185 0.0467
H 5.403 2.097 0.353 0.0156 0.0013 -0.0131
H -1.737 1.825 1.579 -0.0064 -0.0031 -0.0015
H -3.532 2.724 5.872 0.0321 0.0002 -0.0159
H 3.911 4.297 8.613 0.0187 0.0041 0.0015
H 5.656 3.372 4.391 0.0080 0.0019 -0.0106
H 1.722 -3.990 -7.272 -0.0037 -0.0054 0.0234
H 1.836 -6.625 -5.243 0.0251 -0.0830 0.0131
H -2.738 -4.528 -0.858 0.0101 -0.0073 -0.0010
H 0.231 -3.634 0.323 0.0012 -0.0085 0.0025
H -0.123 -6.644 -1.155 0.0115 -0.0482 0.0100

CCCC(=O)CC(F)F

Energy above the relaxed shape: 0.1924 hartree

19
positions, forces
C 4.087 3.217 -0.116 -0.4256 0.3131 -0.3295
C 2.790 1.475 -2.421 0.0566 -0.0320 0.0703
C 1.378 -0.846 -1.187 0.0420 0.0463 -0.0242
C -0.965 -0.140 0.071 -0.0627 0.0196 0.0202
O -2.258 1.814 -0.062 0.0412 -0.0146 -0.0171
C -2.088 -2.061 1.846 -0.0586 -0.0699 -0.1722
C -5.013 -1.963 1.658 0.0058 0.0239 0.0757
F -6.131 -2.777 -0.433 0.0129 0.0053 -0.0100
F -5.765 -3.732 3.541 -0.0009 0.0229 -0.0152
H 5.086 2.428 0.638 0.3464 -0.2704 0.2781
H 2.181 4.146 0.788 0.0531 -0.0337 -0.0041
H 4.777 5.027 -1.090 0.0036 -0.0315 0.0155
H 1.778 2.571 -3.614 -0.0455 0.0359 -0.0276
H 4.185 0.645 -3.705 0.0088 0.0019 0.0092
H 1.098 -2.167 -2.727 -0.0079 -0.0107 0.0056
H 2.704 -1.613 0.234 -0.0093 -0.0050 -0.0072
H -1.555 -4.067 1.160 -0.0051 0.0287 0.0135
H -1.342 -1.793 3.448 0.0427 0.0191 0.1341
H -5.645 0.104 2.232 0.0024 -0.0490 -0.0152

C=C=CN(C)C

Energy above the relaxed shape: 0.0301 hartree

15
positions, forces
C -0.699 5.387 0.871 0.0539 -0.1107 -0.1077
C -0.981 3.021 -0.298 0.0120 0.0734 0.0494
C -1.387 0.720 -1.075 -0.0196 -0.0180 -0.0110
N -0.646 -1.632 0.037 0.0128 0.0333 -0.0025
C 1.195 -1.260 2.114 0.0035 -0.0489 -0.0262
C 0.270 -3.299 -1.891 -0.0329 -0.0583 -0.0044
H -1.979 5.928 2.093 -0.0590 0.0328 0.0614
H 0.863 6.465 0.151 0.0000 0.0104 0.0065
H -2.632 0.478 -2.726 0.0084 0.0001 0.0065
H 1.556 -3.255 2.868 -0.0001 0.0328 -0.0052
H 2.952 -0.331 1.482 -0.0036 -0.0058 0.0008
H 0.294 -0.102 3.433 -0.0104 0.0152 0.0264
H -1.184 -3.711 -3.405 0.0124 0.0131 0.0175
H 0.569 -5.207 -1.041 -0.0013 0.0127 -0.0017
H 1.989 -2.879 -2.807 0.0239 0.0179 -0.0099

CSC(=O)Cc1ccc([N+](=O)[O-])cc1

Energy above the relaxed shape: 0.2473 hartree

23
positions, forces
C -6.071 -0.467 -5.657 0.0564 -0.0661 -0.0043
S -3.426 1.569 -5.029 -0.0149 0.0462 0.0162
C -0.987 -0.113 -3.811 -0.0237 -0.1606 -0.0667
O -1.118 -2.753 -4.305 0.0137 0.1337 0.0424
C 1.407 1.186 -2.995 -0.0086 -0.0544 -0.0291
C 1.547 0.470 -0.234 0.0281 0.0204 0.0105
C 1.214 2.586 1.492 -0.0206 0.0196 -0.2596
C 1.283 2.166 3.722 0.0252 -0.0175 0.2860
C 1.959 -0.122 4.864 0.0265 -0.0936 -0.0734
N 2.275 -0.446 7.514 0.1122 -0.3815 -0.2152
O 2.952 -2.711 8.435 -0.0029 0.0354 -0.0480
O 1.760 0.954 8.761 -0.1222 0.3685 0.2962
C 2.511 -2.358 3.343 -0.0513 0.1576 -0.0740
C 2.241 -1.998 0.604 -0.0369 0.1595 0.1429
H -6.397 -1.831 -4.108 0.0045 0.0118 -0.0031
H -7.778 0.419 -6.123 -0.0146 0.0230 -0.0097
H -5.202 -1.670 -7.206 -0.0249 0.0112 0.0121
H 1.183 3.119 -3.626 0.0099 0.0086 0.0145
H 2.817 0.134 -4.258 -0.0116 0.0196 0.0226
H 0.758 4.491 0.710 0.0066 -0.0204 0.0053
H 1.213 3.662 5.161 -0.0082 -0.0004 -0.0084
H 2.961 -4.026 3.898 0.0303 -0.1012 0.0502
H 2.535 -3.212 -0.631 0.0271 -0.1193 -0.1075